# Enthalpies of isomers, calculated (gas phase, 298.15 K)

## C4H5F (±0.2 kcal/mol)

isomer: ΔH relative to the lowest isomer listed (kcal/mol)
C[C@@H]1C=C1F: 41.3
FCC1=CC1: 38.1
FCC1C=C1: 37.7
CC=C=CF: 19.6
C#CCCF: 17.6
C=C=CCF: 17.6
C#C[C@@H](C)F: 17.4
CC#CCF: 17.1
F[C@@H]1C=CC1: 13.0
FC1=CCC1: 11.2
C=C/C=C\F: 2.6
C=CC(=C)F: 0.0

## C9H17NO2 (±0.2 kcal/mol)

CC(=O)O[C@H]1CC[C@@H](CN)CC1: 0.4
CC(=O)O[C@H]1CC[C@H](CN)CC1: 0.0

## C5H7NO3 (±0.19 kcal/mol)

C[C@@H]1C(=O)N[C@H]1C(=O)O: 0.1
C[C@@H]1C(=O)N[C@@H]1C(=O)O: 0.0

## C6H8F2O (±0.19 kcal/mol)

CC(=O)/C=C(/C)C(F)F: 0.2
CC(=O)/C=C(\C)C(F)F: 0.0

## C12H15FS (±0.6 kcal/mol)

Fc1ccc(CSCC2CCC2)cc1: 11.0
CC(C)(C)C(=S)Cc1ccc(F)cc1: 0.0

## C7H15NOS (±0.2 kcal/mol)

C/N=C(/CC(C)C)[S@@](C)=O: 1.4
C/N=C(\CC(C)C)[S@@](C)=O: 0.0

## C6H12O3S (±0.5 kcal/mol)

CSCOCOC[C@@H]1CO1: 38.5
CS(=O)(=O)COCC1CC1: 26.6
C=C(C)COCS(C)(=O)=O: 18.3
CC(=O)CCOC[S@@](C)=O: 15.9
C=CCCCOS(C)(=O)=O: 5.5
CC(=O)CCOCOCS: 4.8
C=CC[C@@H](C)OS(C)(=O)=O: 2.2
C=C(C)[C@@H](C)OS(C)(=O)=O: 0.0

## C11H11N3S (±0.7 kcal/mol)

c1cc2c(cn1)C[C@@H]2SCc1ncc[nH]1: 22.0
Sc1ccc(NCc2ccncn2)cc1: 0.0